**Proton affinities of C#CCC(=O)N(C)CF (calculated, gas phase, 298.15 K, machine-learned potential, ±2 kJ/mol)**

ion formed,atom,proton affinity (kJ/mol)
C#CCC(=[OH+])N(C)CF,O,879